## Reaction energies (computed, isolated molecules, 298.15 K, machine-learned potential, ±4 kJ/mol)

reaction	heat of reaction (kJ/mol)	Gibbs energy of reaction (kJ/mol)
CC(=O)Oc1cccc(S(=O)(=O)NCC(C)C)c1 + chlorine, ClCl -> CC(=O)Oc1cc(S(=O)(=O)NCC(C)C)ccc1Cl + hydrogen chloride, Cl	-114.0	-111.1
CC(=O)Oc1cccc(S(=O)(=O)NCC(C)C)c1 + nitric acid, O[N+](=O)[O-] -> CC(=O)Oc1ccc([N+](=O)[O-])c(S(=O)(=O)NCC(C)C)c1 + water, O	-97.0	-89.0
CC(=O)Oc1cccc(S(=O)(=O)NCC(C)C)c1 + chlorine, ClCl -> CC(=O)Oc1cccc(S(=O)(=O)NCC(C)C)c1Cl + hydrogen chloride, Cl	-110.4	-104.8
CC(=O)Oc1cccc(S(=O)(=O)NCC(C)C)c1 + chlorine, ClCl -> CC(=O)Oc1cccc(S(=O)(=O)NC(Cl)C(C)C)c1 + hydrogen chloride, Cl	-132.0	-127.6
CC(=O)Oc1cccc(S(=O)(=O)NCC(N)=O)c1 + chlorine, ClCl -> NC(=O)CNS(=O)(=O)c1cccc(OC(=O)CCl)c1 + hydrogen chloride, Cl	-73.2	-73.0
CC(=O)Oc1cccc(S(=O)(=O)NCC(N)=O)c1 + chlorine, ClCl -> CC(=O)Oc1cccc(S(=O)(=O)NC(Cl)C(N)=O)c1 + hydrogen chloride, Cl	-90.3	-89.6
CC(=O)Oc1cccc(S(=O)(=O)NCC(N)=O)c1 + methane, C -> CCNS(=O)(=O)c1cccc(OC(C)=O)c1 + formamide, NC=O	51.0	34.4
CC(=O)Oc1cccc(S(=O)(=O)NCC(N)=O)c1 + water, O -> acetic acid, CC(=O)O + NC(=O)CNS(=O)(=O)c1cccc(O)c1	8.5	-1.9
CC(=O)Oc1cccc(S(=O)(=O)NCC2CC2)c1 + chlorine, ClCl -> O=C(CCl)Oc1cccc(S(=O)(=O)NCC2CC2)c1 + hydrogen chloride, Cl	-92.6	-88.2
CC(=O)Oc1cccc(S(=O)(=O)NCC2CC2)c1 + chlorine, ClCl -> CC(=O)Oc1ccc(Cl)c(S(=O)(=O)NCC2CC2)c1 + hydrogen chloride, Cl	-107.1	-103.8
CC(=O)Oc1cccc(S(=O)(=O)NCC2CC2)c1 + methane, C -> methylcyclopropane, CC1CC1 + CNS(=O)(=O)c1cccc(OC(C)=O)c1	24.3	12.8
CC(=O)Oc1cccc(S(=O)(=O)NCC2CC2)c1 + hydrogen, [H][H] -> CC(=O)Oc1cccc(S(=O)(=O)NCC(C)C)c1	-155.8	-122.6
CC(=O)Oc1cccc(S(=O)(=O)NCCO)c1 + nitric acid, O[N+](=O)[O-] -> CC(=O)Oc1ccc([N+](=O)[O-])c(S(=O)(=O)NCCO)c1 + water, O	-94.6	-89.0
CC(=O)Oc1cccc(S(=O)(=O)NCCO)c1 + methane, C -> ethanol, CCO + CNS(=O)(=O)c1cccc(OC(C)=O)c1	24.8	9.8
CC(=O)Oc1cccc(S(=O)(=O)NCCO)c1 + chlorine, ClCl -> CC(=O)Oc1cccc(S(=O)(=O)NCCO)c1Cl + hydrogen chloride, Cl	-103.0	-102.4
CC(=O)Oc1cccc(S(=O)(=O)NCCO)c1 -> C=CNS(=O)(=O)c1cccc(OC(C)=O)c1 + water, O	34.9	-16.6
CC(=O)Oc1cccc(S(=O)(=O)NCF)c1 + methane, C -> ethane, CC + O=COc1cccc(S(=O)(=O)NCF)c1	47.0	45.9
CC(=O)Oc1cccc(S(=O)(=O)NCF)c1 + nitric acid, O[N+](=O)[O-] -> CC(=O)Oc1cc([N+](=O)[O-])cc(S(=O)(=O)NCF)c1 + water, O	-116.3	-109.4
CC(=O)Oc1cccc(S(=O)(=O)NCF)c1 + chlorine, ClCl -> CC(=O)Oc1cc(S(=O)(=O)NCF)ccc1Cl + hydrogen chloride, Cl	-114.5	-111.0
CC(=O)Oc1cccc(S(=O)(=O)NCF)c1 + chlorine, ClCl -> CC(=O)Oc1ccc(Cl)c(S(=O)(=O)NCF)c1 + hydrogen chloride, Cl	-108.7	-104.6
CC(=O)c1cccc(S(=O)(=O)NCBr)c1 + methanol, CO -> COC(C)(O)c1cccc(S(=O)(=O)NCBr)c1	-17.3	37.1
CC(=O)c1cccc(S(=O)(=O)NCBr)c1 + chlorine, ClCl -> CC(=O)c1cc(S(=O)(=O)NCBr)ccc1Cl + hydrogen chloride, Cl	-99.9	-97.1
CC(=O)c1cccc(S(=O)(=O)NCBr)c1 + ammonia, N -> CC(=O)c1cccc(S(=O)(=O)NCN)c1 + hydrogen bromide, Br	14.8	14.0
CC(=O)c1cccc(S(=O)(=O)NCBr)c1 + nitric acid, O[N+](=O)[O-] -> CC(=O)c1ccc([N+](=O)[O-])c(S(=O)(=O)NCBr)c1 + water, O	-101.7	-93.4
CC(=O)c1cccc(S(=O)(=O)NCC(F)(F)F)c1 + water, O -> CC(O)(O)c1cccc(S(=O)(=O)NCC(F)(F)F)c1	-14.4	36.7
CC(=O)c1cccc(S(=O)(=O)NCC(F)(F)F)c1 + methane, C -> CC(F)(F)F + CNS(=O)(=O)c1cccc(C(C)=O)c1	-3.6	-12.3
CC(=O)c1cccc(S(=O)(=O)NCC(F)(F)F)c1 + hydrogen cyanide, C#N -> CC(O)(C#N)c1cccc(S(=O)(=O)NCC(F)(F)F)c1	-33.9	15.3
CC(=O)c1cccc(S(=O)(=O)NCC(F)(F)F)c1 + nitric acid, O[N+](=O)[O-] -> CC(=O)c1cc([N+](=O)[O-])cc(S(=O)(=O)NCC(F)(F)F)c1 + water, O	-115.3	-107.9
CC(=O)c1cccc(S(=O)(=O)NCC=O)c1 + methanol, CO -> COC(O)CNS(=O)(=O)c1cccc(C(C)=O)c1	-55.6	-1.2
CC(=O)c1cccc(S(=O)(=O)NCC=O)c1 + hydroxylamine, NO -> CC(=O)c1cccc(S(=O)(=O)NCC=NO)c1 + water, O	-58.1	-48.1
CC(=O)c1cccc(S(=O)(=O)NCC=O)c1 + hydrogen peroxide, OO -> CC(=O)c1cccc(S(=O)(=O)NCC(=O)O)c1 + water, O	-369.9	-363.4
CC(=O)c1cccc(S(=O)(=O)NCC=O)c1 + methylamine, CN -> CN=C(C)c1cccc(S(=O)(=O)NCC=O)c1 + water, O	-3.2	2.2